Acidities, calculated (gas phase, 298.15 K, ±1.8 kJ/mol)

COc1cnc(NO)s1:

ion formed: atom; deprotonation enthalpy (kJ/mol)
COc1cnc([N-]O)s1: N; 1446
COc1cnc(N[O-])s1: O; 1475

CC(N)N:

CC([NH-])N: N; 1635

O=C(O)C=CP:

O=C([O-])C=CP: O; 1415

CC1NC1C(N)=O:

CC1NC1C([NH-])=O: N; 1482
CC1[N-]C1C(N)=O: N; 1553
CC1N[C-]1C(N)=O: C; 1608

NCCC(F)C1CCC1:

[NH-]CCC(F)C1CCC1: N; 1629